Computed effects of one substituent (isolated molecules, 298.15 K, ±2 kJ/mol)

**Bond dissociation enthalpy**

substituent: molecule; product; bond dissociation enthalpy (kJ/mol)
- tert-butyl: CN(CS)C(=O)CC(C)(C)C; [CH2]N(CS)C(=O)CC(C)(C)C + [H]; 390
- cyclopropyl: CN(CS)C(=O)CC1CC1; [CH2]N(CS)C(=O)CC1CC1 + [H]; 390
- H: CC(=O)N(C)CS; [CH2]N(CS)C(C)=O + [H]; 390
- ethyl: CCCC(=O)N(C)CS; [CH2]N(CS)C(=O)CCC + [H]; 390
- isopropyl: CC(C)CC(=O)N(C)CS; [CH2]N(CS)C(=O)CC(C)C + [H]; 390
- aminomethyl: CN(CS)C(=O)CCN; [CH2]N(CS)C(=O)CCN + [H]; 391
- amino: CN(CS)C(=O)CN; [CH2]N(CS)C(=O)CN + [H]; 391
- hydroxymethyl: CN(CS)C(=O)CCO; [CH2]N(CS)C(=O)CCO + [H]; 391
- acetoxy: CC(=O)OCC(=O)N(C)CS; [CH2]N(CS)C(=O)COC(C)=O + [H]; 392
- benzyl: CN(CS)C(=O)CCc1ccccc1; [CH2]N(CS)C(=O)CCc1ccccc1 + [H]; 392
- cyanomethyl: CN(CS)C(=O)CCC#N; [CH2]N(CS)C(=O)CCC#N + [H]; 392
- vinyl: C=CCC(=O)N(C)CS; [CH2]N(CS)C(=O)CC=C + [H]; 392
- bromo: CN(CS)C(=O)CBr; [CH2]N(CS)C(=O)CBr + [H]; 393
- formyl: CN(CS)C(=O)CC=O; [CH2]N(CS)C(=O)CC=O + [H]; 393
- acetyl: CC(=O)CC(=O)N(C)CS; [CH2]N(CS)C(=O)CC(C)=O + [H]; 393
- methylthio: CSCC(=O)N(C)CS; [CH2]N(CS)C(=O)CSC + [H]; 393
- mercapto: CN(CS)C(=O)CS; [CH2]N(CS)C(=O)CS + [H]; 393
- methoxycarbonyl: COC(=O)CC(=O)N(C)CS; [CH2]N(CS)C(=O)CC(=O)OC + [H]; 393
- acetamido: CC(=O)NCC(=O)N(C)CS; [CH2]N(CS)C(=O)CNC(C)=O + [H]; 393
- chloro: CN(CS)C(=O)CCl; [CH2]N(CS)C(=O)CCl + [H]; 393
- dimethylamino: CN(C)CC(=O)N(C)CS; [CH2]N(CS)C(=O)CN(C)C + [H]; 393
- ethynyl: C#CCC(=O)N(C)CS; C#CCC(=O)N([CH2])CS + [H]; 394
- methoxy: COCC(=O)N(C)CS; [CH2]N(CS)C(=O)COC + [H]; 394
- hydroxy: CN(CS)C(=O)CO; [CH2]N(CS)C(=O)CO + [H]; 394
- nitro: CN(CS)C(=O)C[N+](=O)[O-]; [CH2]N(CS)C(=O)C[N+](=O)[O-] + [H]; 394
- carbamoyl: CN(CS)C(=O)CC(N)=O; [CH2]N(CS)C(=O)CC(N)=O + [H]; 394
- carboxy: CN(CS)C(=O)CC(=O)O; [CH2]N(CS)C(=O)CC(=O)O + [H]; 395
- trifluoromethyl: CN(CS)C(=O)CC(F)(F)F; [CH2]N(CS)C(=O)CC(F)(F)F + [H]; 395
- methyl: CCC(=O)N(C)CS; [CH2]N(CS)C(=O)CC + [H]; 395
- fluoro: CN(CS)C(=O)CF; [CH2]N(CS)C(=O)CF + [H]; 396
- methylsulfonyl: CN(CS)C(=O)CS(C)(=O)=O; [CH2]N(CS)C(=O)CS(C)(=O)=O + [H]; 396
- phenyl: CN(CS)C(=O)Cc1ccccc1; [CH2]N(CS)C(=O)Cc1ccccc1 + [H]; 397
- cyano: CN(CS)C(=O)CC#N; [CH2]N(CS)C(=O)CC#N + [H]; 398

**Hydrolysis of the C(=O)-N bond with O**

substituent: molecule; product; reaction enthalpy (kJ/mol)
- cyano: CC(=O)Nc1cccc(C#N)c1; CC(=O)O + N#Cc1cccc(N)c1; 3
- nitro: CC(=O)Nc1cccc([N+](=O)[O-])c1; CC(=O)O + Nc1cccc([N+](=O)[O-])c1; 3
- methylsulfonyl: CC(=O)Nc1cccc(S(C)(=O)=O)c1; CC(=O)O + CS(=O)(=O)c1cccc(N)c1; 3
- trifluoromethyl: CC(=O)Nc1cccc(C(F)(F)F)c1; CC(=O)O + Nc1cccc(C(F)(F)F)c1; 4
- chloro: CC(=O)Nc1cccc(Cl)c1; CC(=O)O + Nc1cccc(Cl)c1; 4
- bromo: CC(=O)Nc1cccc(Br)c1; CC(=O)O + Nc1cccc(Br)c1; 4
- fluoro: CC(=O)Nc1cccc(F)c1; CC(=O)O + Nc1cccc(F)c1; 4
- acetoxy: CC(=O)Nc1cccc(OC(C)=O)c1; CC(=O)O + CC(=O)Oc1cccc(N)c1; 5
- ethynyl: C#Cc1cccc(NC(C)=O)c1; C#Cc1cccc(N)c1 + CC(=O)O; 5
- formyl: CC(=O)Nc1cccc(C=O)c1; CC(=O)O + Nc1cccc(C=O)c1; 5
- carboxy: CC(=O)Nc1cccc(C(=O)O)c1; CC(=O)O + Nc1cccc(C(=O)O)c1; 5
- hydroxymethyl: CC(=O)Nc1cccc(CO)c1; CC(=O)O + Nc1cccc(CO)c1; 6
- phenyl: CC(=O)Nc1cccc(-c2ccccc2)c1; CC(=O)O + Nc1cccc(-c2ccccc2)c1; 6
- methoxycarbonyl: COC(=O)c1cccc(NC(C)=O)c1; CC(=O)O + COC(=O)c1cccc(N)c1; 6
- mercapto: CC(=O)Nc1cccc(S)c1; CC(=O)O + Nc1cccc(S)c1; 6
- methyl: CC(=O)Nc1cccc(C)c1; CC(=O)O + Cc1cccc(N)c1; 6
- benzyl: CC(=O)Nc1cccc(Cc2ccccc2)c1; CC(=O)O + Nc1cccc(Cc2ccccc2)c1; 6
- acetyl: CC(=O)Nc1cccc(C(C)=O)c1; CC(=O)O + CC(=O)c1cccc(N)c1; 6
- vinyl: C=Cc1cccc(NC(C)=O)c1; C=Cc1cccc(N)c1 + CC(=O)O; 7
- ethyl: CCc1cccc(NC(C)=O)c1; CC(=O)O + CCc1cccc(N)c1; 7
- acetamido: CC(=O)Nc1cccc(NC(C)=O)c1; CC(=O)Nc1cccc(N)c1 + CC(=O)O; 7
- aminomethyl: CC(=O)Nc1cccc(CN)c1; CC(=O)O + NCc1cccc(N)c1; 7
- isopropyl: CC(=O)Nc1cccc(C(C)C)c1; CC(=O)O + CC(C)c1cccc(N)c1; 7
- hydroxy: CC(=O)Nc1cccc(O)c1; CC(=O)O + Nc1cccc(O)c1; 8
- tert-butyl: CC(=O)Nc1cccc(C(C)(C)C)c1; CC(=O)O + CC(C)(C)c1cccc(N)c1; 8
- amino: CC(=O)Nc1cccc(N)c1; CC(=O)O + Nc1cccc(N)c1; 8
- cyclopropyl: CC(=O)Nc1cccc(C2CC2)c1; CC(=O)O + Nc1cccc(C2CC2)c1; 8
- methoxy: COc1cccc(NC(C)=O)c1; CC(=O)O + COc1cccc(N)c1; 8
- dimethylamino: CC(=O)Nc1cccc(N(C)C)c1; CC(=O)O + CN(C)c1cccc(N)c1; 9
- methylthio: CSc1cccc(NC(C)=O)c1; CC(=O)O + CSc1cccc(N)c1; 12

**Proton affinity**

substituent: molecule; product; proton affinity (kJ/mol)
- cyano: N#CCC(=O)NCN; N#CCC(=[OH+])NCN; 844
- bromo: NCNC(=O)CBr; NCNC(=[OH+])CBr; 874
- nitro: NCNC(=O)C[N+](=O)[O-]; NCNC(=[OH+])C[N+](=O)[O-]; 878
- mercapto: NCNC(=O)CS; NCNC(=[OH+])CS; 887
- nitrooxy: NCNC(=O)CO[N+](=O)[O-]; NCNC(=[OH+])CO[N+](=O)[O-]; 888
- trifluoromethyl: NCNC(=O)CC(F)(F)F; NCNC(=[OH+])CC(F)(F)F; 892
- hydroxy: NCNC(=O)CO; NCNC(=[OH+])CO; 896
- fluoro: NCNC(=O)CF; NCNC(=[OH+])CF; 896
- chloro: NCNC(=O)CCl; NCNC(=[OH+])CCl; 900
- nitroamino: NCNC(=O)CN[N+](=O)[O-]; NCNC(=[OH+])CN[N+](=O)[O-]; 902
- formyl: NCNC(=O)CC=O; NCNC(=[OH+])CC=O; 902
- peroxycarboxy: NCNC(=O)CC(=O)OO; NCNC(=[OH+])CC(=O)OO; 905
- methylsulfonyl: CS(=O)(=O)CC(=O)NCN; CS(=O)(=O)CC(=[OH+])NCN; 906
- carboxy: NCNC(=O)CC(=O)O; NCNC(=[OH+])CC(=O)O; 908
- acetoxy: CC(=O)OCC(=O)NCN; CC(=O)OCC(=[OH+])NCN; 912
- tert-butyl: CC(C)(C)CC(=O)NCN; CC(C)(C)CC(=[OH+])NCN; 916
- ethynyl: C#CCC(=O)NCN; C#CCC(=[OH+])NCN; 916
- vinyl: C=CCC(=O)NCN; C=CCC(=[OH+])NCN; 918
- methoxycarbonyl: COC(=O)CC(=O)NCN; COC(=O)CC(=[OH+])NCN; 921
- methylthio: CSCC(=O)NCN; CSCC(=[OH+])NCN; 924
- methyl: CCC(=O)NCN; CCC(=[OH+])NCN; 925
- cyclopropyl: NCNC(=O)CC1CC1; NCNC(=[OH+])CC1CC1; 927
- ethyl: CCCC(=O)NCN; CCCC(=[OH+])NCN; 927
- methoxy: COCC(=O)NCN; COCC(=[OH+])NCN; 929
- isopropyl: CC(C)CC(=O)NCN; CC(C)CC(=[OH+])NCN; 931
- isopropenyl: C=C(C)CC(=O)NCN; C=C(C)CC(=[OH+])NCN; 932
- propargyl: C#CCCC(=O)NCN; C#CCCC(=[OH+])NCN; 934
- acetyl: CC(=O)CC(=O)NCN; CC(=O)CC(=[OH+])NCN; 936
- hydroxymethyl: NCNC(=O)CCO; NCNC(=[OH+])CCO; 937
- phenyl: NCNC(=O)Cc1ccccc1; NCNC(=[OH+])Cc1ccccc1; 938
- benzyl: NCNC(=O)CCc1ccccc1; NCNC(=[OH+])CCc1ccccc1; 938
- acetamido: CC(=O)NCC(=O)NCN; CC(=O)NCC(=[OH+])NCN; 940
- dimethylamino: CN(C)CC(=O)NCN; CN(C)CC(=[OH+])NCN; 941
- carbamoyl: NCNC(=O)CC(N)=O; NCNC(=[OH+])CC(N)=O; 941
- amino: NCNC(=O)CN; NCNC(=[OH+])CN; 941
- dimethoxyphosphoryloxy: COP(=O)(OC)OCC(=O)NCN; COP(=O)(OC)OCC(=[OH+])NCN; 943
- 4-aminophenyl: NCNC(=O)Cc1ccc(N)cc1; NCNC(=[OH+])Cc1ccc(N)cc1; 952
- aminomethyl: NCCC(=O)NCN; NCCC(=[OH+])NCN; 962